# Reaction enthalpies from bond strengths, computed (gas phase, 298.15 K, bond dissociation enthalpies in kcal/mol, ±0.6 kcal/mol)

C=CCC(=NO)c1ccc(C#N)cc1 + bromine, BrBr -> C=CCC(Br)=NO + N#Cc1ccc(Br)cc1: ΔH -0.5 kcal/mol
  broken: C-C in C=CCC(=NO)c1ccc(C#N)cc1 111.2, Br-Br in bromine, BrBr 46.0
  formed: C-Br in C=CCC(Br)=NO 76.0, C-Br in N#Cc1ccc(Br)cc1 81.7